Calculated bond strengths (isolated molecules, 298.15 K, some bonds left out, ±0.4 kcal/mol)

C#Cn1cncc1CN

{"bond": "C-N", "radicals_formed": "[C]#C + NCC1=CN=C[N]1", "bond_dissociation_enthalpy_kcal_per_mol": 107.4}
{"bond": "C-C", "radicals_formed": "C#Cn1[c]cnc1 + [CH2]N", "bond_dissociation_enthalpy_kcal_per_mol": 106.3}
{"bond": "C-N", "radicals_formed": "C#Cn1cncc1[CH2] + amino radical ([NH2])", "bond_dissociation_enthalpy_kcal_per_mol": 71.5}
{"bond": "C-H", "radicals_formed": "[C]#Cn1cncc1CN + hydrogen atom ([H])", "bond_dissociation_enthalpy_kcal_per_mol": 125.6}
{"bond": "C-H", "radicals_formed": "C#Cn1[c]ncc1CN + hydrogen atom ([H])", "bond_dissociation_enthalpy_kcal_per_mol": 117.6}
{"bond": "C-H", "radicals_formed": "C#Cn1cn[c]c1CN + hydrogen atom ([H])", "bond_dissociation_enthalpy_kcal_per_mol": 117.7}
{"bond": "C-H", "radicals_formed": "C#Cn1cncc1[CH]N + hydrogen atom ([H])", "bond_dissociation_enthalpy_kcal_per_mol": 81.4}
{"bond": "N-H", "radicals_formed": "C#Cn1cncc1C[NH] + hydrogen atom ([H])", "bond_dissociation_enthalpy_kcal_per_mol": 101.9}

C#Cn1cncn1

{"bond": "C-N", "radicals_formed": "[C]#C + C1=NC=N[N]1", "bond_dissociation_enthalpy_kcal_per_mol": 120.2}
{"bond": "C-H", "radicals_formed": "C#Cn1[c]ncn1 + hydrogen atom ([H])", "bond_dissociation_enthalpy_kcal_per_mol": 119.6}
{"bond": "C-H", "radicals_formed": "C#Cn1cn[c]n1 + hydrogen atom ([H])", "bond_dissociation_enthalpy_kcal_per_mol": 118.9}

C#Cn1cnnn1

{"bond": "C-N", "radicals_formed": "[C]#C + C1=NN=N[N]1", "bond_dissociation_enthalpy_kcal_per_mol": 121.5}
{"bond": "C-H", "radicals_formed": "[C]#Cn1cnnn1 + hydrogen atom ([H])", "bond_dissociation_enthalpy_kcal_per_mol": 131.6}
{"bond": "C-H", "radicals_formed": "C#Cn1[c]nnn1 + hydrogen atom ([H])", "bond_dissociation_enthalpy_kcal_per_mol": 122.2}

C#Cn1ncc(O)n1

{"bond": "C-N", "radicals_formed": "[C]#C + OC1=N[N]N=C1", "bond_dissociation_enthalpy_kcal_per_mol": 111.1}
{"bond": "C-O", "radicals_formed": "C#Cn1n[c]cn1 + hydroxyl radical ([OH])", "bond_dissociation_enthalpy_kcal_per_mol": 118.6}
{"bond": "C-H", "radicals_formed": "[C]#Cn1ncc(O)n1 + hydrogen atom ([H])", "bond_dissociation_enthalpy_kcal_per_mol": 125.7}
{"bond": "C-H", "radicals_formed": "C#Cn1n[c]c(O)n1 + hydrogen atom ([H])", "bond_dissociation_enthalpy_kcal_per_mol": 120.9}
{"bond": "O-H", "radicals_formed": "C#Cn1ncc([O])n1 + hydrogen atom ([H])", "bond_dissociation_enthalpy_kcal_per_mol": 89.2}

C#Cn1nccn1

{"bond": "C-H", "radicals_formed": "[C]#Cn1nccn1 + hydrogen atom ([H])", "bond_dissociation_enthalpy_kcal_per_mol": 128.7}
{"bond": "C-H", "radicals_formed": "C#Cn1n[c]cn1 + hydrogen atom ([H])", "bond_dissociation_enthalpy_kcal_per_mol": 119.8}

C#Cn1ncnn1

{"bond": "C-N", "radicals_formed": "[C]#C + C1=N[N]N=N1", "bond_dissociation_enthalpy_kcal_per_mol": 122.0}
{"bond": "C-H", "radicals_formed": "[C]#Cn1ncnn1 + hydrogen atom ([H])", "bond_dissociation_enthalpy_kcal_per_mol": 131.8}
{"bond": "C-H", "radicals_formed": "C#Cn1n[c]nn1 + hydrogen atom ([H])", "bond_dissociation_enthalpy_kcal_per_mol": 121.8}

C#Cn1nnc(O)c1N

{"bond": "C-N", "radicals_formed": "[C]#C + NC1=C(O)N=N[N]1", "bond_dissociation_enthalpy_kcal_per_mol": 94.9}
{"bond": "C-O", "radicals_formed": "C#Cn1nn[c]c1N + hydroxyl radical ([OH])", "bond_dissociation_enthalpy_kcal_per_mol": 116.9}
{"bond": "C-N", "radicals_formed": "C#Cn1[c]c(O)nn1 + amino radical ([NH2])", "bond_dissociation_enthalpy_kcal_per_mol": 113.2}
{"bond": "C-H", "radicals_formed": "[C]#Cn1nnc(O)c1N + hydrogen atom ([H])", "bond_dissociation_enthalpy_kcal_per_mol": 126.0}
{"bond": "O-H", "radicals_formed": "C#Cn1nnc([O])c1N + hydrogen atom ([H])", "bond_dissociation_enthalpy_kcal_per_mol": 75.7}
{"bond": "N-H", "radicals_formed": "C#Cn1nnc(O)c1[NH] + hydrogen atom ([H])", "bond_dissociation_enthalpy_kcal_per_mol": 81.5}

C#Cn1nnc2c1SC2

{"bond": "C-N", "radicals_formed": "[C]#C + C1SC2=C1N=N[N]2", "bond_dissociation_enthalpy_kcal_per_mol": 104.5}
{"bond": "C-H", "radicals_formed": "[C]#Cn1nnc2c1SC2 + hydrogen atom ([H])", "bond_dissociation_enthalpy_kcal_per_mol": 128.7}
{"bond": "C-H", "radicals_formed": "C#Cn1nnc2c1S[CH]2 + hydrogen atom ([H])", "bond_dissociation_enthalpy_kcal_per_mol": 96.4}